**Tautomers, calculated (gas phase, 298.15 K, from a machine-learned potential, ±2 kJ/mol)**

| tautomer A | tautomer B | ΔH (A to B) (kJ/mol) | ΔG (A to B) (kJ/mol) |
| --- | --- | --- | --- |
| CSc1coc(C)n1 | C=C1NC(SC)=CO1 | 104 | 106 |
| C#CN1CCC(C(N)=O)C1 | C#CN1CCC(C(=N)O)C1 | 54 | 54 |
| C#CN1CCC(C(N)=O)C1 | C#CN1CCC(=C(N)O)C1 | 98 | 96 |
| NCCC(=O)c1cccc(Cl)c1 | NCC=C(O)c1cccc(Cl)c1 | 28 | 30 |
| CC(=O)NC(O)C(=O)OCCN | CC(=O)N=C(O)C(O)OCCN | 63 | 67 |
| CC(=O)NC(O)C(=O)OCCN | CC(O)=NC(=O)C(O)OCCN | 70 | 70 |
| CC(=O)NC(O)C(=O)OCCN | C=C(O)NC(O)C(=O)OCCN | 99 | 111 |
| CC(=O)NC(O)C(=O)OCCN | C=C(O)NC(=O)C(O)OCCN | 87 | 95 |
| NC(=O)c1ccc2ccc(C=O)cc2n1 | N=C(O)c1ccc2ccc(C=O)cc2n1 | 47 | 50 |
| CC(=O)OCCC(CC=O)Cc1ccccc1 | C=C(O)OCCC(C=CO)Cc1ccccc1 | 146 | 147 |
| CC(=O)OCCC(CC=O)Cc1ccccc1 | CC(=O)OCCC(C=CO)Cc1ccccc1 | 30 | 35 |
| CC(=O)OCCC(CC=O)Cc1ccccc1 | C=C(O)OCCC(CC=O)Cc1ccccc1 | 112 | 114 |